**Computed weakest bonds of unstable molecules (isolated molecules, 298.15 K, from a machine-learned potential, ±0.5 kcal/mol)**

molecule: weakest bond, bond dissociation enthalpy (kcal/mol)
- CC(=O)Nc1ccc(C(=O)OO)cc1: O-O, 45.3
- COOC(=O)CCC(=O)O: O-O, 38.1